One bond to hydrogen stretched or pressed: calculated positions (bohr) and forces (hartree/bohr, ±0.00018); atoms in the order of the SMILES, hydrogens last

molecule	bond	relaxed length (bohr)	length (bohr)	force on H, away from its neighbour (hartree/bohr)	energy above the relaxed shape (hartree)
CC(=O)O[C@H](C)Cc1cccs1	C11–H24	2.034	1.790	0.1333	0.0143
CO/C(CCC#N)=N\CSC	C9–H19	2.055	2.466	-0.0754	0.0190
CP(C)[C@H]1C(=O)NC(=O)[C@H]1c1cccs1	C14–H27	2.034	2.645	-0.0963	0.0395
C=C(CC)CO/C=C\c1ccc(F)cc1	C1–H16	2.045	1.802	0.1275	0.0137
CC(C)[C@H]1N[C@H]1CF	C1–H9	2.059	2.470	-0.0764	0.0193
C#C[C@H](O)C(=O)CC(C)(C)C	C9–H19	2.059	2.677	-0.0863	0.0360

CC(=O)O[C@H](C)Cc1cccs1

atom x y z Fx Fy Fz
C1 4.499 5.863 2.796 -0.0003 0.0001 0.0001
C2 2.612 3.749 2.722 -0.0001 0.0001 0.0003
O3 0.888 3.470 4.182 0.0000 0.0000 -0.0001
O4 3.109 2.163 0.797 0.0004 0.0000 -0.0003
C5 1.450 0.013 0.541 -0.0001 0.0000 -0.0006
C6 2.924 -1.962 -0.897 -0.0005 0.0002 -0.0003
C7 -0.957 0.853 -0.814 0.0003 -0.0009 -0.0001
C8 -2.839 -1.242 -1.048 -0.0001 0.0002 0.0000
C9 -3.488 -2.583 -3.160 -0.0001 -0.0002 -0.0004
C10 -5.287 -4.521 -2.672 0.0016 0.0017 0.0003
C11 -5.967 -4.622 -0.188 0.0847 0.0807 -0.0575
S12 -4.438 -2.363 1.555 0.0006 0.0003 -0.0009
H13 4.576 6.796 0.967 0.0000 0.0001 -0.0001
H14 6.367 5.095 3.182 0.0002 0.0000 0.0001
H15 3.972 7.197 4.259 0.0001 -0.0002 -0.0001
H16 0.970 -0.650 2.430 -0.0001 -0.0001 0.0003
H17 3.472 -1.236 -2.745 -0.0001 -0.0002 0.0003
H18 1.766 -3.642 -1.166 0.0003 0.0003 0.0001
H19 4.621 -2.483 0.137 0.0003 -0.0001 0.0000
H20 -1.766 2.438 0.220 -0.0002 0.0003 0.0001
H21 -0.456 1.508 -2.704 0.0000 0.0001 0.0000
H22 -2.698 -2.186 -5.000 0.0000 0.0001 0.0000
H23 -6.037 -5.774 -4.094 -0.0002 0.0000 -0.0001
H24 -7.134 -5.729 0.597 -0.0868 -0.0825 0.0586

CO/C(CCC#N)=N\CSC

atom x y z Fx Fy Fz
C1 -0.641 2.970 4.631 -0.0003 -0.0001 -0.0001
O2 -0.345 0.570 3.452 0.0001 0.0002 0.0003
C3 -0.800 0.318 0.947 -0.0001 -0.0002 0.0010
C4 -1.680 2.595 -0.498 -0.0001 0.0000 -0.0004
C5 -2.083 1.985 -3.285 0.0006 0.0003 -0.0002
C6 -2.945 4.226 -4.654 -0.0003 0.0004 -0.0001
N7 -3.629 6.029 -5.681 0.0002 -0.0004 0.0001
N8 -0.499 -1.785 -0.163 0.0006 -0.0056 -0.0005
C9 0.402 -3.894 1.340 -0.0179 -0.0543 -0.0307
S10 3.809 -3.978 1.557 -0.0033 -0.0018 -0.0020
C11 4.507 -4.738 -1.687 0.0006 0.0006 -0.0001
H12 -2.571 3.662 4.461 0.0001 0.0001 0.0000
H13 -0.205 2.665 6.609 0.0001 -0.0001 0.0000
H14 0.670 4.351 3.853 0.0001 0.0000 -0.0001
H15 -0.298 4.113 -0.311 0.0001 0.0000 0.0001
H16 -3.435 3.303 0.320 0.0000 0.0000 0.0001
H17 -0.336 1.303 -4.126 -0.0001 0.0001 0.0000
H18 -3.466 0.482 -3.498 -0.0004 -0.0004 0.0000
H19 -0.345 -5.985 0.268 0.0217 0.0641 0.0332
H20 -0.275 -3.847 3.285 -0.0015 -0.0030 -0.0018
H21 3.816 -3.267 -2.942 -0.0001 -0.0001 0.0001
H22 3.672 -6.546 -2.200 -0.0003 0.0001 0.0006
H23 6.550 -4.871 -1.853 0.0003 0.0002 0.0000

CP(C)[C@H]1C(=O)NC(=O)[C@H]1c1cccs1

atom x y z Fx Fy Fz
C1 2.523 -2.425 -1.878 0.0001 -0.0002 0.0000
P2 -0.312 -0.667 -2.848 0.0000 0.0000 -0.0001
C3 -1.769 -3.044 -4.907 0.0001 0.0001 0.0001
C4 -2.372 -1.050 0.020 -0.0002 0.0000 -0.0001
C5 -2.176 -3.666 1.133 -0.0003 -0.0001 0.0002
O6 -2.979 -5.632 0.301 0.0001 0.0002 0.0001
N7 -0.772 -3.463 3.337 -0.0001 0.0003 -0.0003
C8 -0.214 -1.016 4.054 0.0004 -0.0004 0.0005
O9 1.087 -0.438 5.828 0.0000 0.0001 -0.0002
C10 -1.634 0.720 2.237 -0.0005 -0.0002 -0.0001
C11 -0.233 3.083 1.586 0.0010 0.0006 0.0000
C12 2.286 3.612 1.807 -0.0024 0.0002 -0.0007
C13 2.924 6.039 0.841 0.0047 0.0048 -0.0012
C14 0.879 7.308 -0.076 -0.0046 0.0797 -0.0356
S15 -1.830 5.569 0.230 -0.0014 0.0029 -0.0016
H16 3.798 -2.475 -3.495 0.0000 0.0000 0.0001
H17 2.116 -4.364 -1.305 0.0000 0.0001 0.0000
H18 3.492 -1.440 -0.352 0.0000 0.0000 -0.0001
H19 -1.938 -4.887 -4.013 0.0000 -0.0002 0.0001
H20 -3.636 -2.398 -5.483 -0.0003 0.0001 -0.0001
H21 -0.607 -3.195 -6.601 0.0002 0.0000 -0.0001
H22 -4.294 -0.724 -0.645 0.0001 0.0001 0.0001
H23 -0.223 -4.981 4.347 0.0000 -0.0001 0.0001
H24 -3.364 1.225 3.254 -0.0001 0.0000 0.0000
H25 3.620 2.337 2.671 0.0005 0.0002 0.0001
H26 4.814 6.806 0.846 -0.0005 -0.0003 0.0001
H27 0.791 9.725 -1.146 0.0031 -0.0880 0.0390

C=C(CC)CO/C=C\c1ccc(F)cc1

atom x y z Fx Fy Fz
C1 -5.434 0.566 -5.422 0.0984 0.0709 -0.0197
C2 -3.205 -0.004 -4.393 0.0027 0.0023 -0.0007
C3 -0.886 1.599 -4.733 0.0000 0.0000 -0.0001
C4 1.356 0.142 -5.815 -0.0003 0.0000 -0.0008
C5 -2.914 -2.355 -2.827 -0.0005 0.0001 -0.0004
O6 -1.576 -1.887 -0.529 -0.0003 -0.0002 -0.0002
C7 -2.841 -0.399 1.134 0.0004 0.0003 0.0006
C8 -1.802 0.546 3.242 -0.0003 -0.0004 -0.0005
C9 0.778 0.269 4.187 -0.0003 0.0005 0.0003
C10 2.666 -1.121 2.951 -0.0001 0.0001 0.0000
C11 5.084 -1.300 3.957 0.0003 -0.0005 -0.0004
C12 5.614 -0.089 6.209 0.0001 0.0001 0.0001
F13 7.954 -0.269 7.185 0.0001 0.0000 0.0000
C14 3.813 1.300 7.492 -0.0005 0.0003 0.0002
C15 1.405 1.467 6.464 0.0003 -0.0003 -0.0001
H16 -6.885 -0.465 -5.144 -0.1027 -0.0730 0.0198
H17 -5.662 2.209 -6.617 0.0019 0.0003 0.0003
H18 -0.350 2.385 -2.901 0.0002 0.0000 0.0002
H19 -1.359 3.188 -5.957 0.0000 -0.0003 0.0002
H20 1.975 -1.337 -4.525 0.0002 -0.0003 0.0003
H21 0.868 -0.734 -7.616 0.0001 0.0002 0.0004
H22 2.950 1.402 -6.128 0.0002 0.0000 0.0000
H23 -4.758 -3.186 -2.415 0.0001 -0.0002 0.0002
H24 -1.773 -3.755 -3.813 -0.0001 0.0000 0.0001
H25 -4.797 -0.011 0.666 0.0000 0.0000 0.0000
H26 -3.071 1.659 4.396 0.0001 0.0000 0.0000
H27 2.234 -2.068 1.201 0.0001 0.0000 0.0000
H28 6.546 -2.369 3.016 -0.0001 0.0002 0.0002
H29 4.296 2.219 9.248 0.0000 0.0000 -0.0001
H30 -0.026 2.546 7.449 0.0001 -0.0001 -0.0001

CC(C)[C@H]1N[C@H]1CF

atom x y z Fx Fy Fz
C1 -0.602 -3.539 0.448 -0.0333 -0.0331 0.0443
C2 -1.412 -0.776 0.523 -0.0027 -0.0025 0.0034
C3 -4.243 -0.488 0.081 -0.0002 0.0001 0.0007
C4 0.014 0.714 -1.436 0.0006 -0.0006 -0.0011
N5 0.264 3.451 -1.026 -0.0001 -0.0002 -0.0001
C6 2.539 1.847 -1.038 0.0005 0.0001 0.0000
C7 3.895 1.729 1.436 0.0002 0.0000 -0.0001
F8 5.309 -0.484 1.565 -0.0002 0.0001 0.0000
H9 -1.841 -4.862 2.126 0.0386 0.0405 -0.0521
H10 -0.995 -4.354 -1.406 -0.0022 -0.0022 0.0024
H11 1.413 -3.733 0.819 -0.0013 -0.0021 0.0030
H12 -0.970 0.012 2.376 0.0001 0.0000 -0.0002
H13 -4.788 1.496 0.109 0.0000 0.0004 -0.0001
H14 -4.771 -1.280 -1.749 -0.0001 -0.0002 -0.0004
H15 -5.320 -1.479 1.530 0.0006 0.0001 -0.0003
H16 -0.362 0.120 -3.365 -0.0001 -0.0001 0.0000
H17 0.127 4.399 -2.683 -0.0002 -0.0002 0.0004
H18 3.765 1.956 -2.674 -0.0001 -0.0001 0.0001
H19 5.200 3.309 1.634 0.0000 -0.0001 0.0000
H20 2.573 1.745 3.007 -0.0001 0.0000 0.0002

C#C[C@H](O)C(=O)CC(C)(C)C

atom x y z Fx Fy Fz
C1 -2.850 1.529 -6.962 0.0002 -0.0003 -0.0010
C2 -2.886 2.046 -4.745 0.0000 0.0001 0.0010
C3 -2.862 2.657 -2.033 0.0002 0.0000 -0.0004
O4 -3.751 5.091 -1.534 -0.0002 -0.0003 -0.0001
C5 -0.141 2.365 -1.064 -0.0003 0.0008 0.0000
O6 0.936 4.237 -0.304 0.0001 -0.0007 0.0001
C7 1.020 -0.225 -1.085 0.0014 0.0017 0.0008
C8 1.216 -1.413 1.578 -0.0002 -0.0042 0.0073
C9 3.104 0.033 3.209 0.0036 -0.0303 0.0602
C10 -1.368 -1.432 2.867 -0.0005 -0.0001 -0.0005
C11 2.130 -4.129 1.241 0.0000 -0.0003 -0.0004
H12 -2.844 1.094 -8.921 -0.0001 0.0002 0.0003
H13 -4.036 1.274 -1.042 -0.0001 0.0000 0.0001
H14 -2.277 6.039 -1.009 0.0002 0.0003 0.0001
H15 -0.101 -1.458 -2.298 0.0001 -0.0004 0.0003
H16 2.910 -0.068 -1.891 0.0001 0.0000 -0.0004
H17 2.536 1.992 3.476 0.0001 -0.0022 0.0056
H18 4.973 0.029 2.339 0.0012 -0.0028 0.0049
H19 3.300 -1.131 5.612 -0.0059 0.0379 -0.0773
H20 -2.765 -2.434 1.727 0.0001 0.0002 -0.0002
H21 -1.240 -2.383 4.689 0.0004 0.0001 -0.0001
H22 -2.058 0.481 3.215 0.0000 0.0000 0.0001
H23 2.344 -5.042 3.076 0.0000 0.0004 -0.0001
H24 3.957 -4.176 0.286 -0.0001 -0.0001 0.0001
H25 0.791 -5.231 0.128 -0.0001 0.0001 -0.0003